## Bond strengths (calculated, isolated molecules, 298.15 K, ±1.9 kJ/mol)

### O=CC(=O)C(F)F

bond	radicals formed	bond dissociation enthalpy (kJ/mol)
C-C	[CH]=O (formyl radical) + O=[C]C(F)F	298
C-C	O=[C]C=O + F[CH]F	322
C-H	O=[C]C(=O)C(F)F + [H] (hydrogen atom)	355
C-H	O=CC(=O)[C](F)F + [H] (hydrogen atom)	381
C-F	O=CC(=O)[CH]F + [F] (fluorine atom)	435

### ClCC1C=CC=CC=C1

bond	radicals formed	bond dissociation enthalpy (kJ/mol)
C-C	[CH2]Cl + [CH]1C=CC=CC=C1	263
C-H	ClC[C]1C=CC=CC=C1 + [H] (hydrogen atom)	312
C-Cl	[Cl] (chlorine atom) + [CH2]C1C=CC=CC=C1	357
C-H	Cl[CH]C1C=CC=CC=C1 + [H] (hydrogen atom)	411
C-H	ClCC1C=[C]C=CC=C1 + [H] (hydrogen atom)	450
C-H	ClCC1C=C[C]=CC=C1 + [H] (hydrogen atom)	453
C-H	ClCC1[C]=CC=CC=C1 + [H] (hydrogen atom)	458